# Imine formation with methylamine with CN by substituent, computed (isolated molecules, 298.15 K, from a machine-learned potential, ±0.03 eV)

substituent	molecule	product	reaction enthalpy (eV)
chloro	CC(C)(C)CC(Cl)C=O	CN=CC(Cl)CC(C)(C)C + O	-0.282
bromo	CC(C)(C)CC(Br)C=O	CN=CC(Br)CC(C)(C)C + O	-0.274
phenoxy	CC(C)(C)CC(C=O)Oc1ccccc1	CN=CC(CC(C)(C)C)Oc1ccccc1 + O	-0.266
ethynyl	C#CC(C=O)CC(C)(C)C	C#CC(C=NC)CC(C)(C)C + O	-0.215
H	CC(C)(C)CCC=O	CN=CCCC(C)(C)C + O	-0.189
2-hydroxyethyl	CC(C)(C)CC(C=O)CCO	CN=CC(CCO)CC(C)(C)C + O	-0.178
aminomethyl	CC(C)(C)CC(C=O)CN	CN=CC(CN)CC(C)(C)C + O	-0.175